**Proton affinities, computed (isolated molecules, 298.15 K, ±2 kJ/mol)**

**CC(=N)c1ccc(C)cc1**

ion formed: atom, proton affinity (kJ/mol)
CC(=[NH2+])c1ccc(C)cc1: N, 970

**CC(=N)c1ccc([N+](=O)[O-])cc1**

CC(=[NH2+])c1ccc([N+](=O)[O-])cc1: N, 915

**CC(=N)c1ccco1**

CC(=[NH2+])c1ccco1: N, 965

**CC(=N)c1cccs1**

CC(=[NH2+])c1cccs1: N, 958

**CC(=O)CC(=N)C1CCC1**

CC(=O)CC(=[NH2+])C1CCC1: N, 974

**CC(=O)CCC(=N)N**

CC(=O)CCC(N)=[NH2+]: N, 1004